# Conformers, computed (gas phase, atoms numbered as in the SMILES, hydrogens last, machine-learned potential, ±0.1 kcal/mol)

## C/N=C(\Cc1ccccc1)c1ccco1

conformer: shape | ΔE (kcal/mol)
1: N2-C3-C4-C5 -79°; C3-C4-C5-C6 -59°; N2-C3-C11-C12 -1° | 0.00
2: N2-C3-C4-C5 100°; C3-C4-C5-C6 -35°; N2-C3-C11-C12 -5° | 0.09
3: N2-C3-C4-C5 -102°; C3-C4-C5-C6 33°; N2-C3-C11-C12 177° | 1.01
4: N2-C3-C4-C5 -73°; C3-C4-C5-C6 -42°; N2-C3-C11-C12 174° | 1.14
5: N2-C3-C4-C5 -79°; C3-C4-C5-C6 -29°; N2-C3-C11-C12 175° | 1.16

## FC(F)(F)c1ccc(/C=N/C[C@H]2CO2)cc1

1: F1-C2-C5-C6 155°; C7-C8-C9-N10 2°; C9-N10-C11-C12 -92°; N10-C11-C12-C13 -15° | 0.00
2: F1-C2-C5-C6 -130°; C7-C8-C9-N10 -179°; C9-N10-C11-C12 110°; N10-C11-C12-C13 -147° | 0.06
3: F1-C2-C5-C6 -17°; C7-C8-C9-N10 178°; C9-N10-C11-C12 110°; N10-C11-C12-C13 -148° | 0.06
4: F1-C2-C5-C6 -18°; C7-C8-C9-N10 178°; C9-N10-C11-C12 -126°; N10-C11-C12-C13 99° | 0.63
5: F1-C2-C5-C6 -150°; C7-C8-C9-N10 -178°; C9-N10-C11-C12 122°; N10-C11-C12-C13 91° | 0.86

## FC(F)(F)c1ccc(/C=N\C[C@H]2CO2)cc1

1: F1-C2-C5-C6 -25°; C7-C8-C9-N10 -130°; C9-N10-C11-C12 -110°; N10-C11-C12-C13 -16° | 0.00
2: F1-C2-C5-C6 165°; C7-C8-C9-N10 -130°; C9-N10-C11-C12 -110°; N10-C11-C12-C13 -16° | 0.01
3: F1-C2-C5-C6 -86°; C7-C8-C9-N10 133°; C9-N10-C11-C12 115°; N10-C11-C12-C13 -153° | 0.06
4: F1-C2-C5-C6 -174°; C7-C8-C9-N10 -50°; C9-N10-C11-C12 115°; N10-C11-C12-C13 -153° | 0.07

## O=S(=O)(Nc1nccnn1)c1ccc2nncnc2c1C(F)(F)F

1: O1-S2-N4-C5 -175°; S2-N4-C5-N6 -177°; O1-S2-C11-C12 -137°; C19-C20-C21-F22 -164° | 0.00
2: O1-S2-N4-C5 -57°; S2-N4-C5-N6 179°; O1-S2-C11-C12 -11°; C19-C20-C21-F22 -53° | 0.08
3: O1-S2-N4-C5 177°; S2-N4-C5-N6 -3°; O1-S2-C11-C12 133°; C19-C20-C21-F22 51° | 0.39
4: O1-S2-N4-C5 -51°; S2-N4-C5-N6 -6°; O1-S2-C11-C12 -10°; C19-C20-C21-F22 -176° | 0.40
5: O1-S2-N4-C5 -178°; S2-N4-C5-N6 6°; O1-S2-C11-C12 -120°; C19-C20-C21-F22 -67° | 0.41

## C1C[C@H]2[C@H]3COCN[C@H]3[C@H]2NCN1

conformer: shape; ΔE (kcal/mol)
1: differs in other angles; 0.00
2: differs in other angles; 2.63
3: differs in other angles; 3.53
4: differs in other angles; 5.86

## C1C[C@H]2[C@H]3COCN[C@H]3[C@@H]2NCN1

conformer: shape | ΔE (kcal/mol)
1: differs in other angles | 0.00
2: C3 on C4 axial; C10 on C9 axial | 3.34
3: differs in other angles | 3.65
4: differs in other angles | 4.28
5: differs in other angles | 7.24